Conformers (calculated, gas phase, atoms numbered as in the SMILES, hydrogens last, machine-learned potential, ±0.004 eV):

C[Si](C)(C)[C@@H]1C[C@@](F)(C#Cc2nsnc2[N+](=O)[O-])CN[C@H]1CCO:

| conformer | shape | energy above the lowest (eV) |
| --- | --- | --- |
| 1 | C1-Si2-C5-C6 -148°; N14-C15-N16-O17 -12°; N20-C21-C22-C23 -41°; C21-C22-C23-O24 -45°; C22-C23-O24-H45 72°; Si2 on C5 axial; F8 on C7 axial; C9 on C7 equatorial; C22 on C21 axial | 0.000 |
| 2 | C1-Si2-C5-C6 -148°; N14-C15-N16-O17 -20°; N20-C21-C22-C23 -60°; C21-C22-C23-O24 -64°; C22-C23-O24-H45 172°; Si2 on C5 axial; F8 on C7 axial; C9 on C7 equatorial; C22 on C21 axial | 0.049 |
| 3 | C1-Si2-C5-C6 170°; N14-C15-N16-O17 31°; N20-C21-C22-C23 -71°; C21-C22-C23-O24 -66°; C22-C23-O24-H45 175° | 0.090 |
| 4 | C1-Si2-C5-C6 108°; N14-C15-N16-O17 160°; N20-C21-C22-C23 -63°; C21-C22-C23-O24 69°; C22-C23-O24-H45 -45°; hydrogen bond O24-H···N20 2.00 Å | 0.097 |
| 5 | C1-Si2-C5-C6 94°; N14-C15-N16-O17 6°; N20-C21-C22-C23 -53°; C21-C22-C23-O24 -170°; C22-C23-O24-H45 -69°; Si2 on C5 axial; F8 on C7 axial; C9 on C7 equatorial; C22 on C21 axial | 0.098 |

C[Si](C)(C)[C@@H]1C[C@](F)(C#Cc2nsnc2[N+](=O)[O-])CN[C@H]1CCO:

| conformer | shape | energy above the lowest (eV) |
| --- | --- | --- |
| 1 | C1-Si2-C5-C6 -32°; N14-C15-N16-O17 153°; N20-C21-C22-C23 -60°; C21-C22-C23-O24 69°; C22-C23-O24-H45 -49°; Si2 on C5 equatorial; F8 on C7 axial; C9 on C7 equatorial; C22 on C21 equatorial; hydrogen bond O24-H···N20 1.99 Å | 0.000 |
| 2 | C1-Si2-C5-C6 -152°; N14-C15-N16-O17 165°; N20-C21-C22-C23 -61°; C21-C22-C23-O24 69°; C22-C23-O24-H45 -48°; Si2 on C5 equatorial; F8 on C7 axial; C9 on C7 equatorial; C22 on C21 equatorial; hydrogen bond O24-H···N20 1.98 Å | 0.035 |
| 3 | C1-Si2-C5-C6 88°; N14-C15-N16-O17 -30°; N20-C21-C22-C23 -66°; C21-C22-C23-O24 -68°; C22-C23-O24-H45 172°; Si2 on C5 equatorial; F8 on C7 axial; C9 on C7 equatorial; C22 on C21 equatorial | 0.097 |
| 4 | C1-Si2-C5-C6 87°; N14-C15-N16-O17 -30°; N20-C21-C22-C23 -57°; C21-C22-C23-O24 -178°; C22-C23-O24-H45 64°; Si2 on C5 equatorial; F8 on C7 axial; C9 on C7 equatorial; C22 on C21 equatorial | 0.155 |
| 5 | C1-Si2-C5-C6 -32°; N14-C15-N16-O17 149°; N20-C21-C22-C23 -65°; C21-C22-C23-O24 -65°; C22-C23-O24-H45 -74°; Si2 on C5 equatorial; F8 on C7 axial; C9 on C7 equatorial; C22 on C21 equatorial | 0.159 |

C[Si](C)(C)[C@@H]1C[C@@H](F)N[C@H]1OC(F)(F)F:

| conformer | shape | energy above the lowest (eV) |
| --- | --- | --- |
| 1 | C1-Si2-C5-C6 62°; N9-C10-O11-C12 -89°; C10-O11-C12-F13 54° | 0.000 |
| 2 | C1-Si2-C5-C6 -178°; N9-C10-O11-C12 -151°; C10-O11-C12-F13 61° | 0.047 |